Calculated positions (Å), a relaxed molecule. Atoms in no particular order

N1: at (1.055, -0.985, -2.155)
C2: at (0.688, 1.443, 2.945)
C3: at (1.834, -0.467, 1.281)
C4: at (0.255, -1.955, -2.879)
H5: at (0.784, -2.212, -3.794)
H6: at (2.150, -1.613, 3.077)
C7: at (0.767, 1.661, 1.572)
S8: at (-1.637, 1.727, -1.345)
Cl9: at (1.095, -0.023, 5.175)
C10: at (1.764, -0.701, 2.647)
H11: at (0.175, -2.868, -2.287)
C12: at (-3.197, -0.212, -0.787)
C13: at (-1.910, -0.781, -0.968)
H14: at (0.244, 2.177, 3.600)
C15: at (0.504, -0.051, -1.484)
H16: at (-4.030, 1.821, -0.916)
C17: at (1.341, 0.716, 0.728)
H18: at (-1.694, -1.831, -0.847)
H19: at (2.420, 0.755, -1.131)
C20: at (-3.197, 1.142, -0.973)
H21: at (2.276, -1.212, 0.630)
H22: at (1.122, 1.949, -1.005)
H23: at (-0.750, -1.610, -3.125)
C24: at (1.189, 0.261, 3.468)
C25: at (-0.949, 0.147, -1.283)
H26: at (0.372, 2.579, 1.158)
C27: at (1.409, 0.924, -0.765)
H28: at (-4.079, -0.779, -0.535)

SMILES: C/N=C(/Cc1ccc(Cl)cc1)c1cccs1